## Computed geometry of CO[C@H](O)Cc1ccco1, C7H10O3 (isolated molecules, Å, at the energy minimum)

Rotational constants (GHz): 2.649, 0.850, 0.807

20
CO[C@H](O)Cc1ccco1 C7H10O3
H -3.8297 -0.4648 -1.2848
H 2.5303 -2.1871 -1.1152
O 1.4702 -0.5784 -0.5154
H 0.2597 -0.3430 1.7905
O 1.1820 -0.0698 1.7383
H 0.6152 1.8340 -0.9576
C -2.7630 -0.3130 0.5959
C 2.5465 -1.4727 -0.2983
H -1.6264 0.8701 -2.2348
O -1.5704 0.2360 0.9678
H 2.3724 0.9434 0.5130
H 2.4384 -1.9949 0.6512
C -1.0060 0.7704 -0.1615
H 0.2745 2.2132 0.7343
C 1.4069 0.4317 0.4498
H -3.3323 -0.7751 1.3802
H 3.5005 -0.9377 -0.3035
C -2.9704 -0.1369 -0.7282
C 0.3248 1.4079 0.0006
C -1.8231 0.5668 -1.2222